Enthalpies of isomers (computed, isolated molecules, 298.15 K):

**C4H5F3O2S (±0.5 kcal/mol)**

isomer: enthalpy above the lowest of these (kcal/mol)
O=C(CC(F)(F)F)SCO: 0.0
O=CCSCOC(F)(F)F: 13.4

**C18H22N2OS (±0.3 kcal/mol)**

O[C@@H](c1cnc2ccccc2c1)[C@H]1CCCS[C@@H]2NCC[C@H]12: 0.0
O[C@@H](c1cnc2ccccc2c1)[C@@H]1CCCS[C@@H]2NCC[C@@H]12: 1.6
O[C@@H](c1cnc2ccccc2c1)[C@@H]1CCCS[C@@H]2NCC[C@H]12: 1.8
O[C@@H](c1cnc2ccccc2c1)[C@@H]1CCCS[C@H]2NCC[C@H]12: 3.2

**C7H10FNO (±0.2 kcal/mol)**

CC(=O)N[C@@H]1C[C@H]1/C=C\F: 0.0
CC(=O)N[C@@H]1C[C@@H]1/C=C\F: 0.1
CC(=O)N[C@@H]1C[C@H]1/C=C/F: 0.2
CC(=O)N[C@@H]1C[C@@H]1/C=C/F: 0.6

**C11H20N6O4S (±0.9 kcal/mol)**

CS(=O)(=O)[C@@]1(O)NCN[C@@H]1C[C@@H](CN)Cc1ncnc(O)n1: 0.0
C[C@@H]1[C@@H](NC(=O)CCCO)CC[C@@H]1NS(=O)(=O)c1nnn[nH]1: 27.4
CS[C@@]1(N(C)C)C[C@@H]([C@@H](O)n2cnnn2)[C@](NO)(C(=O)O)C1: 63.8